## Tautomeric equilibria (calculated, isolated molecules, 298.15 K, machine-learned potential, ±1.2 kJ/mol)

tautomer A,tautomer B,ΔH (A to B) (kJ/mol),ΔG (A to B) (kJ/mol)
COC(=O)C=NO,COC(=O)CN=O,64.3,61.4
COC(=O)C=NO,COC(O)=C=NO,187.5,184.3
COCC=NO,COCCN=O,60.9,59.9
CP(C)C=NO,CP(C)CN=O,53.6,53.3
N#CC=NO,N#CCN=O,65.1,61.8